## Bond lengths and angles, computed (isolated molecules, atoms numbered as in the SMILES, hydrogens last)

### C=C[C@@H]1[C@@H]2CC[C@H](CO)[C@@H]2OC[C@@H]1C=O

bond     length (Å)
C1=C2    1.332
C2-C3    1.498
C3-C4    1.533
C4-C5    1.546
C5-C6    1.545
C6-C7    1.535
C7-C8    1.523
C8-O9    1.414
C7-C10   1.522
C10-O11  1.430
O11-C12  1.417
C12-C13  1.521
C13-C14  1.513
C14=O15  1.208
C13-C3   1.548
C10-C4   1.527

angle       value (degrees)
C1-C2-C3    123.4
C2-C3-C4    112.2
C2-C3-C13   113.1
C4-C3-C13   111.6
C3-C4-C5    117.2
C3-C4-C10   112.8
C5-C4-C10   104.4
C4-C5-C6    106.0
C5-C6-C7    105.8
C6-C7-C8    115.3
C6-C7-C10   103.5
C8-C7-C10   115.4
C7-C8-O9    114.0
C7-C10-O11  108.3

### C#Cc1nn(C(F)(F)F)cc1SCS

bond     length (Å)
C1#C2    1.205
C2-C3    1.421
C3:N4    1.327
N4:N5    1.349
N5-C6    1.425
C6-F7    1.327
C6-F8    1.320
C6-F9    1.323
N5:C10   1.359
C10:C11  1.372
C11-S12  1.742
S12-C13  1.812
C13-S14  1.804
C11:C3   1.426

angle      value (degrees)
C1-C2-C3   177.0
C2-C3-N4   121.7
C2-C3-C11  126.6
N4-C3-C11  111.7
C3-N4-N5   104.1
N4-N5-C6   118.3
N4-N5-C10  113.6
C6-N5-C10  128.1
N5-C6-F7   108.5
N5-C6-F8   111.1
N5-C6-F9   111.2
F7-C6-F8   109.0
F7-C6-F9   108.8
F8-C6-F9   108.2

### C[Si](C)(C)[C@@H]1C[C@@H]1/C=C/c1ccccc1

bond     length (Å)
C1-Si2   1.869
Si2-C3   1.867
Si2-C4   1.873
Si2-C5   1.865
C5-C6    1.509
C6-C7    1.502
C7-C8    1.470
C8=C9    1.339
C9-C10   1.466
C10:C11  1.401
C11:C12  1.387
C12:C13  1.393
C13:C14  1.389
C14:C15  1.390
C7-C5    1.528
C15:C10  1.398

angle      value (degrees)
C1-Si2-C3  110.0
C1-Si2-C4  108.2
C1-Si2-C5  107.1
C3-Si2-C4  109.7
C3-Si2-C5  109.2
C4-Si2-C5  112.6
Si2-C5-C6  124.6
Si2-C5-C7  125.1
C6-C5-C7   59.3
C5-C6-C7   61.0
C6-C7-C8   119.6
C6-C7-C5   59.7
C8-C7-C5   120.6
C7-C8-C9   124.0